Relaxed molecules: calculated positions (Å); atoms in the order of the SMILES, hydrogens last

CP(C)CC(O)(O)B(O)O

atom x y z
C1 2.465 -0.474 -0.122
P2 1.033 -0.799 0.974
C3 1.542 0.173 2.445
C4 -0.218 0.380 0.282
C5 -1.125 -0.291 -0.748
O6 -0.254 -0.699 -1.808
O7 -1.783 -1.407 -0.190
B8 -2.259 0.715 -1.269
O9 -1.988 1.606 -2.254
O10 -3.492 0.710 -0.714
H11 2.671 0.594 -0.200
H12 2.253 -0.872 -1.111
H13 3.345 -0.976 0.280
H14 1.788 1.204 2.186
H15 0.741 0.170 3.182
H16 2.416 -0.296 2.895
H17 -0.839 0.724 1.111
H18 0.274 1.252 -0.155
H19 -0.771 -1.252 -2.400
H20 -1.125 -1.914 0.308
H21 -1.104 1.470 -2.601
H22 -3.567 -0.019 -0.092

N#Cc1ccc(CS)cc1

atom x y z
N1 -0.637 3.143 3.196
C2 -0.428 2.343 2.385
C3 -0.171 1.351 1.382
C4 -0.143 0.002 1.730
C5 0.108 -0.954 0.753
C6 0.331 -0.578 -0.569
C7 0.584 -1.621 -1.616
S8 -0.797 -1.806 -2.788
C9 0.299 0.777 -0.906
C10 0.053 1.738 0.058
H11 -0.315 -0.291 2.756
H12 0.133 -2.001 1.024
H13 1.431 -1.343 -2.242
H14 0.805 -2.581 -1.159
H15 -1.736 -2.038 -1.864
H16 0.457 1.073 -1.935
H17 0.030 2.787 -0.203